## Bond strengths (calculated, isolated molecules, 298.15 K, ±0.02 eV)

### CC(C)(C)CC=CCF

| bond | radicals formed | bond dissociation enthalpy (eV) |
| --- | --- | --- |
| C-C | [CH3] + C[C](C)CC=CCF | 3.795 |
| C-C | C[C](C)C + [CH2]C=CCF | 3.145 |
| C-C | [CH2]C(C)(C)C + [CH]=CCF | 4.433 |
| C-C | [CH]=CCC(C)(C)C + [CH2]F | 4.450 |
| C-F | [CH2]C=CCC(C)(C)C + [F] | 4.220 |
| C-H | [CH2]C(C)(C)CC=CCF + [H] | 4.448 |
| C-H | CC(C)(C)[CH]C=CCF + [H] | 3.832 |
| C-H | CC(C)(C)C[C]=CCF + [H] | 4.673 |
| C-H | CC(C)(C)CC=[C]CF + [H] | 4.785 |
| C-H | CC(C)(C)CC=C[CH]F + [H] | 3.661 |

### CC(C)(C)CC=CCN[N+](=O)[O-]

| bond | radicals formed | bond dissociation enthalpy (eV) |
| --- | --- | --- |
| C-C | [CH3] + C[C](C)CC=CCN[N+](=O)[O-] | 3.806 |
| C-C | C[C](C)C + [CH2]C=CCN[N+](=O)[O-] | 3.167 |
| C-C | [CH2]C(C)(C)C + [CH]=CCN[N+](=O)[O-] | 4.440 |
| C-C | [CH]=CCC(C)(C)C + [CH2]N[N+](=O)[O-] | 4.160 |
| C-N | [CH2]C=CCC(C)(C)C + [NH][N+](=O)[O-] | 3.322 |
| C-H | [CH2]C(C)(C)CC=CCN[N+](=O)[O-] + [H] | 4.443 |
| C-H | CC(C)(C)[CH]C=CCN[N+](=O)[O-] + [H] | 3.765 |
| C-H | CC(C)(C)C[C]=CCN[N+](=O)[O-] + [H] | 4.632 |
| C-H | CC(C)(C)CC=[C]CN[N+](=O)[O-] + [H] | 4.758 |
| C-H | CC(C)(C)CC=C[CH]N[N+](=O)[O-] + [H] | 3.555 |
| N-H | CC(C)(C)CC=CC[N][N+](=O)[O-] + [H] | 4.333 |
| N-N | CC(C)(C)CC=CC[NH] + O=[N+][O-] | 2.242 |

### CC(C)(C)CC=CCP(=O)(O)O

| bond | radicals formed | bond dissociation enthalpy (eV) |
| --- | --- | --- |
| C-C | [CH3] + C[C](C)CC=CCP(=O)(O)O | 3.803 |
| C-C | C[C](C)C + [CH2]C=CCP(=O)(O)O | 3.147 |
| C-C | [CH2]C(C)(C)C + [CH]=CCP(=O)(O)O | 4.468 |
| C-C | [CH]=CCC(C)(C)C + [CH2]P(=O)(O)O | 4.438 |
| C-P | [CH2]C=CCC(C)(C)C + O=[P](O)O | 3.394 |
| O-P | CC(C)(C)CC=CC[P](=O)O + [OH] | 5.236 |
| C-H | [CH2]C(C)(C)CC=CCP(=O)(O)O + [H] | 4.445 |
| C-H | CC(C)(C)[CH]C=CCP(=O)(O)O + [H] | 3.853 |
| C-H | CC(C)(C)C[C]=CCP(=O)(O)O + [H] | 4.684 |
| C-H | CC(C)(C)CC=[C]CP(=O)(O)O + [H] | 4.753 |
| C-H | CC(C)(C)CC=C[CH]P(=O)(O)O + [H] | 3.762 |
| O-H | CC(C)(C)CC=CCP([O])(=O)O + [H] | 4.970 |

### CC(C)CC=CCC(=O)N=[N+]=[N-]

| bond | radicals formed | bond dissociation enthalpy (eV) |
| --- | --- | --- |
| C-C | [CH3] + C[CH]CC=CCC(=O)N=[N+]=[N-] | 3.856 |
| C-C | C[CH]C + [CH2]C=CCC(=O)N=[N+]=[N-] | 3.213 |
| C-C | [CH2]C(C)C + [CH]=CCC(=O)N=[N+]=[N-] | 4.420 |
| C-C | [CH]=CCC(C)C + [CH2]C(=O)N=[N+]=[N-] | 4.179 |
| C-C | [CH2]C=CCC(C)C + [N-]=[N+]=N[C]=O | 3.261 |
| C-N | CC(C)CC=CC[C]=O + [N]=[N+]=[N-] | 3.389 |
| C-H | [CH2]C(C)CC=CCC(=O)N=[N+]=[N-] + [H] | 4.451 |
| C-H | C[C](C)CC=CCC(=O)N=[N+]=[N-] + [H] | 4.222 |
| C-H | CC(C)[CH]C=CCC(=O)N=[N+]=[N-] + [H] | 3.722 |
| C-H | CC(C)C[C]=CCC(=O)N=[N+]=[N-] + [H] | 4.695 |
| C-H | CC(C)CC=[C]CC(=O)N=[N+]=[N-] + [H] | 4.756 |
| C-H | CC(C)CC=C[CH]C(=O)N=[N+]=[N-] + [H] | 3.486 |

### CC(C)CC=CCC(C)(C)C

| bond | radicals formed | bond dissociation enthalpy (eV) |
| --- | --- | --- |
| C-C | [CH3] + C[CH]CC=CCC(C)(C)C | 3.854 |
| C-C | C[CH]C + [CH2]C=CCC(C)(C)C | 3.185 |
| C-C | [CH2]C(C)C + [CH]=CCC(C)(C)C | 4.403 |
| C-C | [CH]=CCC(C)C + [CH2]C(C)(C)C | 4.410 |
| C-C | [CH2]C=CCC(C)C + C[C](C)C | 3.137 |
| C-C | C[C](C)CC=CCC(C)C + [CH3] | 3.795 |
| C-H | [CH2]C(C)CC=CCC(C)(C)C + [H] | 4.409 |
| C-H | C[C](C)CC=CCC(C)(C)C + [H] | 4.214 |
| C-H | CC(C)[CH]C=CCC(C)(C)C + [H] | 3.714 |
| C-H | CC(C)C[C]=CCC(C)(C)C + [H] | 4.691 |
| C-H | CC(C)CC=[C]CC(C)(C)C + [H] | 4.668 |
| C-H | CC(C)CC=C[CH]C(C)(C)C + [H] | 3.829 |
| C-H | [CH2]C(C)(C)CC=CCC(C)C + [H] | 4.437 |

### CC(C)CC=CCC(F)(F)F

| bond | radicals formed | bond dissociation enthalpy (eV) |
| --- | --- | --- |
| C-C | [CH3] + C[CH]CC=CCC(F)(F)F | 3.856 |
| C-C | C[CH]C + [CH2]C=CCC(F)(F)F | 3.213 |
| C-C | [CH2]C(C)C + [CH]=CCC(F)(F)F | 4.440 |
| C-C | [CH]=CCC(C)C + [CH2]C(F)(F)F | 4.533 |
| C-C | [CH2]C=CCC(C)C + F[C](F)F | 3.767 |
| C-F | CC(C)CC=CC[C](F)F + [F] | 5.548 |
| C-H | [CH2]C(C)CC=CCC(F)(F)F + [H] | 4.413 |
| C-H | C[C](C)CC=CCC(F)(F)F + [H] | 4.221 |
| C-H | CC(C)[CH]C=CCC(F)(F)F + [H] | 3.737 |
| C-H | CC(C)C[C]=CCC(F)(F)F + [H] | 4.701 |
| C-H | CC(C)CC=[C]CC(F)(F)F + [H] | 4.782 |
| C-H | CC(C)CC=C[CH]C(F)(F)F + [H] | 3.861 |

### CC(C)CC=CCC(N)=O

| bond | radicals formed | bond dissociation enthalpy (eV) |
| --- | --- | --- |
| C-C | [CH3] + C[CH]CC=CCC(N)=O | 3.864 |
| C-C | C[CH]C + [CH2]C=CCC(N)=O | 3.190 |
| C-C | [CH2]C(C)C + [CH]=CCC(N)=O | 4.432 |
| C-C | [CH]=CCC(C)C + [CH2]C(N)=O | 4.260 |
| C-C | [CH2]C=CCC(C)C + N[C]=O | 3.165 |
| C-N | CC(C)CC=CC[C]=O + [NH2] | 4.290 |
| C-H | [CH2]C(C)CC=CCC(N)=O + [H] | 4.411 |
| C-H | C[C](C)CC=CCC(N)=O + [H] | 4.220 |
| C-H | CC(C)[CH]C=CCC(N)=O + [H] | 3.766 |
| C-H | CC(C)C[C]=CCC(N)=O + [H] | 4.693 |
| C-H | CC(C)CC=[C]CC(N)=O + [H] | 4.712 |
| C-H | CC(C)CC=C[CH]C(N)=O + [H] | 3.552 |
| N-H | CC(C)CC=CCC([NH])=O + [H] | 4.901 |

### CC(C)CC=CCC1CC1

| bond | radicals formed | bond dissociation enthalpy (eV) |
| --- | --- | --- |
| C-C | [CH3] + C[CH]CC=CCC1CC1 | 3.854 |
| C-C | C[CH]C + [CH2]C=CCC1CC1 | 3.185 |
| C-C | [CH2]C(C)C + [CH]=CCC1CC1 | 4.392 |
| C-C | [CH]=CCC(C)C + [CH2]C1CC1 | 4.258 |
| C-C | [CH2]C=CCC(C)C + [CH]1CC1 | 3.633 |
| C-H | [CH2]C(C)CC=CCC1CC1 + [H] | 4.410 |
| C-H | C[C](C)CC=CCC1CC1 + [H] | 4.219 |
| C-H | CC(C)[CH]C=CCC1CC1 + [H] | 3.723 |
| C-H | CC(C)C[C]=CCC1CC1 + [H] | 4.692 |
| C-H | CC(C)CC=[C]CC1CC1 + [H] | 4.717 |
| C-H | CC(C)CC=C[CH]C1CC1 + [H] | 3.656 |
| C-H | CC(C)CC=CC[C]1CC1 + [H] | 4.617 |
| C-H | CC(C)CC=CCC1[CH]C1 + [H] | 4.716 |